## Bond strengths, computed (isolated molecules, 298.15 K, some bonds left out, ±0.5 kcal/mol)

### CC(=O)c1cnoc1

bond: radicals formed | bond dissociation enthalpy (kcal/mol)
C-C: [CH3] (methyl radical) + O=[C]c1cnoc1 | 85.6
C-C: C[C]=O (acetyl radical) + [c]1cnoc1 | 105.5
C-H: [CH2]C(=O)c1cnoc1 + [H] (hydrogen atom) | 96.2
C-H: CC(=O)c1[c]noc1 + [H] (hydrogen atom) | 117.0
C-H: CC(=O)c1[c]onc1 + [H] (hydrogen atom) | 117.7

### CC(=O)c1cnsc1

C-C: [CH3] (methyl radical) + O=[C]c1cnsc1 | 85.8
C-C: C[C]=O (acetyl radical) + [c]1cnsc1 | 101.2
C-H: [CH2]C(=O)c1cnsc1 + [H] (hydrogen atom) | 96.4
C-H: CC(=O)c1[c]nsc1 + [H] (hydrogen atom) | 110.5
C-H: CC(=O)c1[c]snc1 + [H] (hydrogen atom) | 116.8

### CC(=O)c1cnsn1

C-C: [CH3] (methyl radical) + O=[C]c1cnsn1 | 89.2
C-C: C[C]=O (acetyl radical) + [c]1cnsn1 | 98.6
C-H: [CH2]C(=O)c1cnsn1 + [H] (hydrogen atom) | 95.8
C-H: CC(=O)c1[c]nsn1 + [H] (hydrogen atom) | 114.6

### CC(=O)c1conn1

C-C: [CH3] (methyl radical) + O=[C]c1conn1 | 88.5
C-C: C[C]=O (acetyl radical) + [c]1conn1 | 107.1
C-H: [CH2]C(=O)c1conn1 + [H] (hydrogen atom) | 95.9

### CC(=O)c1csnn1

C-C: [CH3] (methyl radical) + O=[C]c1csnn1 | 88.9
C-C: C[C]=O (acetyl radical) + [c]1csnn1 | 102.3
C-H: [CH2]C(=O)c1csnn1 + [H] (hydrogen atom) | 95.7
C-H: CC(=O)c1[c]snn1 + [H] (hydrogen atom) | 120.3

### CC(=O)c1nc[nH]n1

C-C: [CH3] (methyl radical) + O=[C]c1nc[nH]n1 | 87.3
C-C: C[C]=O (acetyl radical) + [c]1nc[nH]n1 | 101.9
C-H: [CH2]C(=O)c1nc[nH]n1 + [H] (hydrogen atom) | 95.5
C-H: CC(=O)c1n[c][nH]n1 + [H] (hydrogen atom) | 118.4
N-H: CC(=O)C1=N[N]C=N1 + [H] (hydrogen atom) | 109.7

### CC(=O)c1ncc(C)o1

C-C: [CH3] (methyl radical) + Cc1cnc([C]=O)o1 | 88.9
C-C: C[C]=O (acetyl radical) + Cc1cn[c]o1 | 103.5
C-C: CC(=O)c1nc[c]o1 + [CH3] (methyl radical) | 115.4
C-H: [CH2]C(=O)c1ncc(C)o1 + [H] (hydrogen atom) | 95.8
C-H: CC(=O)c1n[c]c(C)o1 + [H] (hydrogen atom) | 119.2
C-H: [CH2]c1cnc(C(C)=O)o1 + [H] (hydrogen atom) | 88.0

### CC(=O)c1ncn[nH]1

C-C: [CH3] (methyl radical) + O=[C]c1ncn[nH]1 | 91.2
C-C: C[C]=O (acetyl radical) + [c]1ncn[nH]1 | 105.6
C-H: [CH2]C(=O)c1ncn[nH]1 + [H] (hydrogen atom) | 95.5
C-H: CC(=O)c1n[c]n[nH]1 + [H] (hydrogen atom) | 119.2
N-H: CC(=O)C1=NC=N[N]1 + [H] (hydrogen atom) | 113.9